# Proton affinities, computed (gas phase, 298.15 K, ±0.02 eV)

## C=Cc1cc2cccc(C(N)=O)c2[nH]1

{"ion_formed": "C=Cc1cc2cccc(C(N)=[OH+])c2[nH]1", "atom": "O", "proton_affinity_ev": 9.166}

## C=Cc1cc2cccc(C=O)c2[nH]1

{"ion_formed": "C=Cc1cc2cccc(C=[OH+])c2[nH]1", "atom": "O", "proton_affinity_ev": 9.009}

## C=Cc1cc2cccc(CN)c2[nH]1

{"ion_formed": "C=Cc1cc2cccc(C[NH3+])c2[nH]1", "atom": "N", "proton_affinity_ev": 9.484}